**Calculated electron affinities of radicals (gas phase, 298.15 K, ±2 kJ/mol)**

radical	anion	electron affinity (kJ/mol)
CC(C)(C)c1cccc(O[CH]C=O)c1	CC(C)(C)c1cccc(O[CH-]C=O)c1	181.8
CC(C)(C)c1cccc(OCC[O])c1	CC(C)(C)c1cccc(OCC[O-])c1	235.3